**Computed geometry (isolated molecules, Å, at the energy minimum)**

31
C11H16N2O2
O -0.9898 2.4425 0.1930
H -2.2630 3.0948 1.3572
N -0.5612 -0.6961 -1.5082
C 1.8983 -2.2631 0.2823
C -3.6669 1.4410 0.1017
O -3.1141 3.0994 1.8219
C -0.0797 0.4285 -0.7116
H 0.1497 -1.4164 -1.5470
H -0.7332 -0.4065 -2.4622
N -2.4419 0.7631 -0.2974
H 1.0211 -2.7805 0.6502
H -4.4809 0.7487 -0.1064
C 1.8812 -0.8726 0.1875
C -1.2236 1.3171 -0.2426
H 0.9041 0.7774 1.1494
H 3.0291 -4.0665 0.0077
H 0.6026 1.0874 -1.2568
C 3.0254 -0.2192 -0.2765
H -0.0436 -0.7109 1.1061
H 5.0436 -2.8885 -0.8175
C 4.1567 -0.9393 -0.6374
C -3.7146 1.8539 1.5699
H 5.0361 -0.4183 -0.9891
C 3.0311 -2.9889 -0.0781
C 4.1620 -2.3284 -0.5402
C 0.6479 -0.0865 0.5366
H -3.8116 2.3324 -0.5111
H -2.4681 -0.1713 -0.6754
H 3.0283 0.8613 -0.3478
H -3.2660 1.0568 2.1746
H -4.7590 1.9490 1.8671
SMILES: N[C@H](Cc1ccccc1)C(=O)NCCO

38
C14H18N4O2
H -0.5814 3.0417 0.5224
N 1.0006 -0.4876 -0.1686
C -2.4752 3.9522 0.2333
N 2.3918 -2.3795 -1.1202
C 2.8924 -3.5790 -1.6030
H -1.8840 4.0346 2.2928
H 1.6917 -6.5559 -1.9727
H -3.6146 2.5068 3.1658
O 2.3406 -0.1616 -0.5060
N 3.6171 -6.0581 -2.4961
H -1.3441 -0.5659 0.5734
C 0.4242 0.5436 0.3089
H -1.3845 0.1855 2.9512
H 0.9766 1.4745 0.4027
H -4.4844 2.5887 1.6468
H -0.7734 1.7805 2.4682
C -2.0336 1.4683 0.1811
C -0.9906 0.4517 0.7350
H -1.1337 2.9207 -1.1338
C -1.3805 0.9295 2.1581
H -3.3984 0.5093 1.5586
H 4.8974 -2.9567 -2.1235
C -2.8083 3.9096 1.7209
C -3.4822 2.5899 2.0847
C 4.1856 -3.7625 -2.0913
H -2.0694 4.9270 -0.0390
C 3.0672 -1.2006 -1.0242
C 4.4857 -5.0408 -2.5262
H -3.3881 3.8094 -0.3527
O 4.2057 -0.9904 -1.3398
H 5.4695 -5.2624 -2.9184
H 1.4337 -2.3945 -0.8057
H -2.6150 1.1251 -0.6747
N 2.0035 -4.5727 -1.5602
C -2.7348 1.3759 1.5629
C 2.4177 -5.7548 -2.0097
H -3.4601 4.7396 1.9948
C -1.4646 2.8593 -0.0959
SMILES: O=C(Nc1ccncn1)O/N=C/[C@H]1C[C@H]2CCCC[C@H]21

38
C14H18N4O2
H 0.3059 -1.5115 -4.7522
C -2.2498 2.3977 4.4282
N -1.7368 0.1146 3.9526
H 0.4451 0.7404 -2.9850
C 1.0322 -0.0470 -2.5092
C 1.3986 -0.9774 -0.5959
H 1.4770 2.5538 -1.0568
N 0.5724 1.5178 0.4558
H -0.4523 -3.0558 -1.4160
H -0.6154 -0.5049 -1.1786
H -2.5220 -1.2429 5.2722
H -3.4555 2.6488 6.1792
H -2.1691 3.4413 4.1803
N -0.8843 1.6513 2.5169
H 1.8380 -2.3373 -4.9886
O -1.0053 3.9364 2.3392
C 1.9195 -0.7486 -3.5356
H 1.6593 -3.2952 -2.6796
C 1.1907 -1.8918 -4.2323
N -3.0714 0.6516 5.8541
H 2.7975 -1.1673 -3.0346
C -0.6253 2.8650 1.9551
H 1.1455 -0.9719 0.4607
C -2.4474 -0.1898 5.0359
O 0.1529 2.8217 0.8285
H 2.9028 0.5096 -1.4005
H 0.3257 -3.8034 -3.6967
C 0.2357 -1.0316 -1.6120
C 1.8345 0.3623 -1.2321
H -1.1696 -2.1670 -2.7449
C -2.9566 1.9440 5.5273
C -0.2296 -2.3451 -2.2150
H 2.2922 -0.0183 -4.2557
C -1.6410 1.4112 3.6535
C 1.2853 1.5870 -0.5961
C 0.7690 -2.9370 -3.2050
H 2.1434 -1.7490 -0.7850
H -0.4918 0.8382 2.0682
SMILES: O=C(Nc1ccncn1)O/N=C/[C@H]1C[C@@H]2CCCC[C@@H]21